Electron affinities of radicals (computed, isolated molecules, 298.15 K, ±0.5 kcal/mol):

radical	anion	electron affinity (kcal/mol)
CC(C)(C)c1ccc(-c2ccc([NH])cc2)o1	CC(C)(C)c1ccc(-c2ccc([NH-])cc2)o1	41.6
NC(=O)[CH]C(O)=CBr	NC(=O)[CH-]C(O)=CBr	49.2
[O]CC=CCO[N+](=O)[O-]	O=[N+]([O-])OCC=CC[O-]	56.0
NC(=O)CC([O])=CBr	NC(=O)CC([O-])=CBr	64.1
O=C([CH]c1ccncc1)OCCl	O=C([CH-]c1ccncc1)OCCl	66.3
C#Cc1cccc(NC(=O)[CH]C(=O)OC)c1	C#Cc1cccc(NC(=O)[CH-]C(=O)OC)c1	71.0
C#Cc1cccc([N]C(=O)CC(=O)OC)c1	C#Cc1cccc([N-]C(=O)CC(=O)OC)c1	72.4
[O]B(O)N=CC=CF	[O-]B(O)N=CC=CF	73.5
[C]#Cc1cccc(NC(=O)CC(=O)OC)c1	[C-]#Cc1cccc(NC(=O)CC(=O)OC)c1	74.7
Cc1ccc2cccc(C([O])=O)c2c1	Cc1ccc2cccc(C(=O)[O-])c2c1	83.4
[NH]C(=O)CC(O)=CBr	[NH-]C(=O)CC(O)=CBr	88.6